## Conformers (calculated, isolated molecules, atoms numbered as in the SMILES, hydrogens last, ±0.1 kcal/mol)

### C=C(C)C=C=CC(C)(C)C

conformer	shape	ΔE (kcal/mol)
1	C1-C2-C4-C5 -179°; C5-C6-C7-C8 124°	0.00
2	C1-C2-C4-C5 0°; C5-C6-C7-C8 122°	2.92

### C=C(C)C=C=CC(C)=O

conformer	shape	ΔE (kcal/mol)
1	C1-C2-C4-C5 180°; C5-C6-C7-C8 -1°	0.00
2	C1-C2-C4-C5 179°; C5-C6-C7-C8 176°	2.34
3	C1-C2-C4-C5 3°; C5-C6-C7-C8 2°	2.87
4	C1-C2-C4-C5 -21°; C5-C6-C7-C8 1°	2.89

### C=C(C)C=C=CCC(=O)O

conformer	shape	ΔE (kcal/mol)
1	C1-C2-C4-C5 -180°; C5-C6-C7-C8 130°; C6-C7-C8-O9 12°; C7-C8-O10-H20 -178°	0.00
2	C1-C2-C4-C5 -179°; C5-C6-C7-C8 -132°; C6-C7-C8-O9 -11°; C7-C8-O10-H20 178°	0.15
3	C1-C2-C4-C5 180°; C5-C6-C7-C8 110°; C6-C7-C8-O9 -108°; C7-C8-O10-H20 -177°	0.34
4	C1-C2-C4-C5 179°; C5-C6-C7-C8 -118°; C6-C7-C8-O9 124°; C7-C8-O10-H20 180°	0.61
5	C1-C2-C4-C5 2°; C5-C6-C7-C8 -128°; C6-C7-C8-O9 -11°; C7-C8-O10-H20 179°	2.99

### C=C(C)C=C=CCCO

conformer	shape	ΔE (kcal/mol)
1	C1-C2-C4-C5 -178°; C5-C6-C7-C8 6°; C6-C7-C8-O9 -67°; C7-C8-O9-H21 76°	0.00
2	C1-C2-C4-C5 179°; C5-C6-C7-C8 -118°; C6-C7-C8-O9 -63°; C7-C8-O9-H21 175°	1.20
3	C1-C2-C4-C5 176°; C5-C6-C7-C8 107°; C6-C7-C8-O9 -64°; C7-C8-O9-H21 -62°	1.56
4	C1-C2-C4-C5 -180°; C5-C6-C7-C8 107°; C6-C7-C8-O9 174°; C7-C8-O9-H21 63°	1.59
5	C1-C2-C4-C5 12°; C5-C6-C7-C8 -9°; C6-C7-C8-O9 -66°; C7-C8-O9-H21 70°	2.05

### C=C(C)C=C=CCCl

conformer	shape	ΔE (kcal/mol)
1	C1-C2-C4-C5 -180°; C5-C6-C7-Cl8 -117°	0.00
2	C1-C2-C4-C5 179°; C5-C6-C7-Cl8 118°	0.26
3	C1-C2-C4-C5 -1°; C5-C6-C7-Cl8 117°	3.22
4	C1-C2-C4-C5 24°; C5-C6-C7-Cl8 -117°	3.23

### C=C(C)C=C=CN

conformer	shape	ΔE (kcal/mol)
1	C1-C2-C4-C5 -180°; C5-C6-N7-H15 142°	0.00
2	C1-C2-C4-C5 -7°; C5-C6-N7-H15 17°	3.12